**Calculated isomers of C7H13NO2 (gas phase, 298.15 K, ±0.5 kcal/mol)**

isomer: relative enthalpy (kcal/mol)
CC(=O)NC(C)(C)CC=O: 0.0
COC(=O)CC(=N)C(C)C: 10.7
CCN(C)/C=C/CC(=O)O: 16.1
O=[N+]([O-])CCCCC1CC1: 88.2